## Bond lengths and angles of C[C@H]1CCC[C@@H]2CCS[C@]21C(=O)O (computed, isolated molecules, atoms numbered as in the SMILES, hydrogens last)

bond: length (Å)
- C1-C2: 1.524
- C2-C3: 1.539
- C3-C4: 1.530
- C4-C5: 1.530
- C5-C6: 1.523
- C6-C7: 1.520
- C7-C8: 1.529
- C8-S9: 1.832
- S9-C10: 1.837
- C10-C11: 1.524
- C11=O12: 1.205
- C11-O13: 1.350
- C10-C2: 1.542
- C10-C6: 1.533

angle: value (degrees)
- C1-C2-C3: 112.1
- C1-C2-C10: 114.3
- C3-C2-C10: 106.8
- C2-C3-C4: 113.5
- C3-C4-C5: 112.1
- C4-C5-C6: 109.3
- C5-C6-C7: 118.6
- C5-C6-C10: 111.4
- C7-C6-C10: 107.5
- C6-C7-C8: 105.6
- C7-C8-S9: 107.3
- C8-S9-C10: 94.2
- S9-C10-C11: 103.7
- S9-C10-C2: 115.7